Distorted molecules: calculated forces (kcal/mol/Å, ±0.2) and positions (Å); atoms in the order of the SMILES, hydrogens last

# C#CCCOS(=O)(=O)c1ccccc1

Energy above the relaxed shape: 10.5 kcal/mol

24
forces, positions
C 27.5 -30.9 -52.2 -2.074 -0.056 4.382
C -23.1 21.6 45.7 -1.601 -0.707 3.454
C -5.6 -32.9 12.9 -1.028 -1.547 2.413
C -24.2 5.9 -53.7 -0.025 -0.745 1.657
O 12.6 3.4 26.5 0.604 -1.589 0.630
S -87.0 50.9 8.4 0.010 -1.631 -0.797
O 43.9 -52.7 -31.5 0.685 -2.619 -1.480
O 28.2 6.4 2.7 -1.435 -1.694 -0.708
C -37.4 -7.6 17.1 0.446 -0.055 -1.480
C 17.2 49.3 -27.2 1.747 0.130 -1.806
C 0.6 -24.4 4.4 2.110 1.412 -2.340
C 12.8 -52.0 28.8 1.150 2.414 -2.520
C 3.2 31.0 -22.3 -0.156 2.158 -2.101
C -12.9 -40.3 20.3 -0.534 0.952 -1.620
H -7.6 8.8 13.4 -2.431 0.597 5.113
H 14.6 6.2 7.2 -1.831 -1.927 1.746
H -13.3 17.8 -9.2 -0.509 -2.433 2.877
H 15.5 -10.0 13.2 -0.557 0.086 1.127
H 15.0 8.6 11.7 0.776 -0.395 2.255
H 11.0 -4.9 2.6 2.437 -0.680 -1.736
H -7.2 6.0 -0.9 3.157 1.537 -2.612
H 7.6 31.4 -15.0 1.434 3.351 -2.873
H -8.4 4.3 2.3 -0.875 2.939 -2.247
H 16.9 3.9 -5.1 -1.575 0.727 -1.330

# C#CC[C@@H](F)C(C)(C)C

Energy above the relaxed shape: 11.9 kcal/mol

22
forces, positions
C -1.2 -1.8 1.5 2.830 1.787 -2.363
C 0.6 2.4 -1.5 2.246 1.012 -1.648
C -2.0 -3.0 3.1 1.528 0.100 -0.763
C 8.1 34.7 -7.3 0.076 0.516 -0.571
F -1.4 -2.7 4.8 -0.557 0.370 -1.804
C -0.3 -142.4 -27.5 -0.704 -0.121 0.515
C -0.1 34.6 6.7 -0.680 -1.768 0.188
C 5.9 25.9 18.1 -0.100 0.001 1.863
C -13.6 27.9 4.8 -2.147 0.229 0.471
H 0.1 0.0 -0.1 3.343 2.464 -3.000
H -0.1 0.3 0.5 1.552 -0.908 -1.178
H 0.1 -0.2 -0.3 2.030 0.073 0.204
H 6.2 7.9 -8.2 0.031 1.580 -0.326
H -0.5 3.8 1.1 -1.311 -2.295 0.905
H 0.8 2.8 0.7 0.324 -2.183 0.270
H -0.2 3.1 -0.1 -1.058 -1.973 -0.813
H 4.6 2.8 11.5 -0.031 1.073 2.058
H -2.0 0.1 -4.5 0.894 -0.432 1.972
H -1.1 0.1 -3.2 -0.736 -0.437 2.632
H 4.0 -0.5 0.2 -2.726 -0.288 1.235
H 4.0 -0.6 -0.4 -2.613 0.051 -0.495
H -11.8 5.0 0.1 -2.190 1.299 0.679

# CC#CCC(N)N

Energy above the relaxed shape: 5.4 kcal/mol

17
forces, positions
C 7.5 7.5 1.8 2.156 -1.920 -1.220
C -42.6 21.0 41.8 1.159 -1.330 -0.353
C 22.9 -19.5 -31.7 0.317 -0.877 0.423
C 49.5 8.8 8.1 -0.752 -0.310 1.283
C 7.3 16.5 -10.2 -1.235 1.006 0.726
N 31.0 -44.2 -6.0 -0.131 1.972 0.734
N -33.3 46.0 -3.5 -1.891 0.768 -0.547
H -0.7 -1.3 -2.7 3.131 -1.464 -1.052
H -0.4 5.7 -14.7 1.869 -1.801 -2.245
H 2.1 -14.2 7.0 2.236 -2.976 -1.066
H -12.1 -12.3 6.4 -1.569 -0.991 1.344
H -18.9 -6.0 -13.2 -0.254 -0.115 2.266
H -11.7 3.1 7.4 -1.970 1.404 1.399
H -17.9 14.2 17.3 0.619 1.579 0.120
H -10.7 20.7 -10.6 -0.390 2.847 0.357
H 15.2 -41.3 13.1 -2.230 1.698 -0.938
H 12.8 -4.6 -10.4 -1.273 0.352 -1.209

# C=CC/C=C\N(C)C[Si](C)(C)C

Energy above the relaxed shape: 14.0 kcal/mol

33
forces, positions
C -19.8 1.2 26.9 -1.366 2.911 -1.495
C 18.3 45.0 -15.4 -1.793 2.959 -0.221
C 7.4 -39.4 -12.1 -2.111 1.832 0.651
C 53.6 -27.4 58.4 -2.255 0.528 -0.114
C -61.5 12.1 -82.9 -1.522 -0.588 0.239
N 38.4 -14.9 22.6 -0.627 -0.665 1.266
C -4.3 25.4 17.0 -1.260 -1.122 2.482
C 2.8 -1.2 -13.7 0.515 -1.539 0.931
Si 1.1 16.0 18.4 1.631 -0.906 -0.485
C -57.9 -27.5 33.3 3.285 -1.830 -0.373
C 29.0 -35.0 -9.5 0.854 -1.142 -2.141
C -11.5 -2.6 45.6 1.913 0.936 -0.221
H 5.1 -14.5 -11.4 -1.331 1.978 -1.998
H 6.1 8.6 -5.8 -1.195 3.808 -2.044
H -1.9 -13.1 -6.5 -1.827 3.957 0.257
H -18.7 5.3 12.8 -3.014 2.032 1.178
H 1.0 2.6 2.1 -1.326 1.682 1.393
H -21.3 -3.2 -26.3 -2.945 0.467 -0.894
H 6.9 26.6 25.9 -1.678 -1.513 -0.437
H 3.4 -6.6 0.7 -2.067 -0.425 2.741
H 9.2 8.3 6.9 -0.546 -1.151 3.288
H -14.5 -23.3 -11.5 -1.635 -2.119 2.449
H -3.2 1.5 5.3 1.181 -1.623 1.790
H 0.5 4.9 2.9 0.170 -2.570 0.696
H 7.8 11.9 1.1 3.044 -2.911 -0.476
H 1.2 1.8 5.0 3.786 -1.685 0.575
H 36.5 14.4 -43.3 3.904 -1.550 -1.141
H -29.7 19.2 -1.4 0.001 -0.559 -2.311
H 2.4 1.9 -1.4 1.580 -0.885 -2.914
H -1.3 7.0 1.9 0.609 -2.202 -2.319
H 11.3 -11.6 -1.7 0.998 1.564 -0.256
H 16.4 11.5 -21.0 2.617 1.296 -0.923
H -12.7 -4.8 -23.0 2.386 1.105 0.796